Calculated reaction thermochemistry (gas phase, 298.15 K, ±0.6 kcal/mol)

reaction: type | reaction enthalpy (kcal/mol) | Gibbs energy of reaction (kcal/mol)
C1CC2NCOC2CO1 + ClCl -> ClC1COCC2OCNC12 + Cl: chlorination of a saturated carbon | -29.0 | -28.7
C1CC2NCOC2CO1 + ClCl -> ClC12CCOCC1OCN2 + Cl: chlorination of a saturated carbon | -32.2 | -31.5
C1CC2NCOC2N1 + ClCl -> ClC12NCCC1NCO2 + Cl: chlorination of a saturated carbon | -34.3 | -34.0
C1CC2NCOC2N1 + ClCl -> ClC12CCNC1OCN2 + Cl: chlorination of a saturated carbon | -32.4 | -31.9
C1CC2NCOCC2CN1 + ClCl -> ClC1NCCC2NCOCC12 + Cl: chlorination of a saturated carbon | -31.8 | -31.1
C1CC2NCOCC2CN1 + ClCl -> ClC12CNCCC1NCOC2 + Cl: chlorination of a saturated carbon | -33.5 | -32.4
C1CC2NCSC2S1 + OO -> O=S1CCC2NCSC21 + O: oxidation of the sulfur atom with hydrogen peroxide | -53.3 | -51.4
C1CC2NCSC2S1 + ClCl -> ClC12CCSC1SCN2 + Cl: chlorination of a saturated carbon | -32.3 | -31.5
C1CC2NCSCC2N1 + ClCl -> ClC1SCNC2CCNC21 + Cl: chlorination of a saturated carbon | -31.4 | -30.8
C1CC2NCSCC2N1 + OO -> O=S1CNC2CCNC2C1 + O: oxidation of the sulfur atom with hydrogen peroxide | -49.8 | -48.3
C1CC2NSCC12 + ClCl -> ClC12CCC1CSN2 + Cl: chlorination of a saturated carbon | -32.6 | -32.0
C1CC2NSCC12 + ClCl -> ClC1CC2CSNC12 + Cl: chlorination of a saturated carbon | -26.5 | -26.3